Enthalpies of isomers, calculated (isolated molecules, 298.15 K)

C15H17N3O3S2 (±1 kcal/mol)

| isomer | enthalpy above the lowest of these (kcal/mol) |
| --- | --- |
| NC(=O)[C@@H]1CN[C@@H]2CC[C@@H](S(=O)(=O)c3nsc4ccccc34)[C@@H]21 | 0.0 |
| O=S(=O)(N[C@@H]1CSC[C@H]2CCO[C@H]21)c1cnc2ccncc2c1 | 18.6 |
| O=S(=O)(Nc1ccc2ncccc2c1)[C@@H]1NC[C@@H]2CCS[C@@H]2O1 | 18.6 |
| O=C(Oc1nc[nH]c1Oc1cncs1)[C@@H]1C[C@H]2CCSC[C@@H]2C1 | 21.0 |

C12H13NO (±0.2 kcal/mol)

| isomer | enthalpy above the lowest of these (kcal/mol) |
| --- | --- |
| O=C[C@@H](/C=C/c1ccncc1)C1CC1 | 0.0 |
| O=C[C@@H](/C=C\c1ccncc1)C1CC1 | 1.3 |

C13H23NO (±0.2 kcal/mol)

| isomer | enthalpy above the lowest of these (kcal/mol) |
| --- | --- |
| C1CC(O[C@@H]2CCC[C@@H]3CNCC[C@H]32)C1 | 0.0 |
| C1CC(O[C@@H]2CCC[C@H]3CNCC[C@@H]32)C1 | 0.0 |
| C1CC(O[C@@H]2CCC[C@@H]3CNCC[C@@H]32)C1 | 1.6 |
| C1CC(O[C@@H]2CCC[C@H]3CNCC[C@H]32)C1 | 2.2 |

C7H12O2S2 (±0.2 kcal/mol)

| isomer | enthalpy above the lowest of these (kcal/mol) |
| --- | --- |
| C=C[C@@H](S)OC/C=C/[S@](C)=O | 0.0 |
| C=C[C@@H](S)OC/C=C/[S@@](C)=O | 0.0 |
| C=C[C@@H](S)OC/C=C\[S@](C)=O | 3.1 |
| C=C[C@@H](S)OC/C=C\[S@@](C)=O | 3.6 |

C16H25N3O (±0.3 kcal/mol)

| isomer | enthalpy above the lowest of these (kcal/mol) |
| --- | --- |
| C#CNC(=O)[C@@H]1C[C@@H]2NCC[C@@]23CCC[C@H](CN)[C@H]3C1 | 0.0 |
| C#CNC(=O)[C@@H]1C[C@@H]2NCC[C@@]23CCC[C@@H](CN)[C@@H]3C1 | 0.3 |
| C#CNC(=O)[C@@H]1C[C@@H]2NCC[C@@]23CCC[C@H](CN)[C@@H]3C1 | 2.0 |
| C#CNC(=O)[C@@H]1C[C@@H]2NCC[C@]23CCC[C@@H](CN)[C@@H]3C1 | 3.1 |

C5H11NO (±0.17 kcal/mol)

| isomer | enthalpy above the lowest of these (kcal/mol) |
| --- | --- |
| CO[C@@H]1C[C@@H]1CN | 0.0 |
| CO[C@@H]1C[C@H]1CN | 0.1 |